Molecules in contact (calculated, gas phase, best geometry found, against the relaxed molecules far apart, ±0.1 kcal/mol)

{"pair": "pyrrole, c1cc[nH]c1 with [SiH4]", "interaction_energy_kcal_per_mol": -2.6, "closest_contact": "N···H 2.92 Å"}
{"pair": "O=C1OC[C@@H]1[SiH3] with chloromethane, CCl", "interaction_energy_kcal_per_mol": -5.4, "closest_contact": "O···H 2.50 Å"}
{"pair": "COC[C@@H](C)O with fluoroform, FC(F)F", "interaction_energy_kcal_per_mol": -3.4, "closest_contact": "O···H 2.27 Å"}
{"pair": "C1=CNC=CC1 with 2-pyridone, O=c1cccc[nH]1", "interaction_energy_kcal_per_mol": -7.2, "closest_contact": "C···H 2.39 Å"}
{"pair": "C=CC1=CC1 with furan, c1ccoc1", "interaction_energy_kcal_per_mol": -2.5, "closest_contact": "H···O 2.64 Å"}
{"pair": "C#C[C@@H](C)F with acetonitrile, CC#N", "interaction_energy_kcal_per_mol": -4.5, "closest_contact": "H···N 2.71 Å"}